# Computed electron affinities of radicals (isolated molecules, 298.15 K, ±0.4 kcal/mol)

radical	anion	electron affinity (kcal/mol)
CSCSCC[NH]	CSCSCC[NH-]	29.7
CSCSCC[O]	CSCSCC[O-]	53.7